Electron affinities of radicals (computed, gas phase, 298.15 K, ±0.5 kcal/mol)

radical	anion	electron affinity (kcal/mol)
CC(C)(C)C(C)([O])C#N	CC(C)(C)C(C)([O-])C#N	66.9